One bond to hydrogen stretched or pressed, computed positions (Å) and forces (eV/Å, ±0.009). Atoms in the order of the SMILES, hydrogens last

molecule                        bond     relaxed length (Å)  length (Å)  force on H, away from its neighbour (eV/Å)  energy above the relaxed shape (eV)
O=C[C@H]1CC[C@H]1C(F)(F)F       C2–H11   1.10                1.01        3.50                                        0.14
C=CO[C@H](/C=C\OC(F)(F)F)C1CC1  C14–H24  1.07                1.29        -4.18                                       0.55

## O=C[C@H]1CC[C@H]1C(F)(F)F

atom  x (Å)  y (Å)  z (Å)  Fx (eV/Å)  Fy (eV/Å)  Fz (eV/Å)
O1    1.73   -1.66  -1.07  0.17       0.02       -0.22
C2    1.03   -1.55  -0.09  1.39       2.70       -1.13
C3    0.80   -0.24  0.63   0.03       0.05       -0.07
C4    1.37   0.99   -0.11  0.01       0.01       0.03
C5    -0.03  1.25   -0.70  -0.01      -0.02      -0.01
C6    -0.61  0.38   0.43   0.02       0.02       -0.01
C7    -1.79  -0.51  0.13   0.00       0.02       -0.03
F8    -1.60  -1.26  -0.96  0.00       0.00       0.02
F9    -2.89  0.21   -0.07  -0.01      -0.01      0.00
F10   -2.04  -1.35  1.15   0.00       -0.02      0.00
H11   0.56   -2.35  0.31   -1.60      -2.80      1.36
H12   1.09   -0.39  1.67   0.00       0.01       0.02
H13   2.17   0.78   -0.82  0.00       -0.01      0.00
H14   1.68   1.77   0.58   0.00       0.00       -0.01
H15   -0.15  0.77   -1.67  0.00       0.00       0.02
H16   -0.39  2.27   -0.75  0.00       0.00       0.00
H17   -0.88  0.97   1.30   -0.01      0.01       0.02

## C=CO[C@H](/C=C\OC(F)(F)F)C1CC1

atom  x (Å)  y (Å)  z (Å)  Fx (eV/Å)  Fy (eV/Å)  Fz (eV/Å)
C1    -0.58  0.64   -2.62  0.00       0.00       0.01
C2    0.73   0.37   -2.60  0.00       -0.01      0.00
O3    1.49   -0.03  -1.54  0.02       -0.01      0.01
C4    0.83   -0.18  -0.29  -0.04      0.01       0.00
C5    0.56   1.17   0.31   -0.03      0.03       0.03
C6    -0.59  1.56   0.85   0.02       -0.02      -0.02
O7    -1.66  0.67   0.88   -0.02      0.00       0.00
C8    -2.88  1.24   1.04   -0.01      -0.01      -0.03
F9    -3.78  0.28   1.04   0.01       0.01       0.00
F10   -2.97  1.92   2.18   0.01       0.00       0.01
F11   -3.16  2.09   0.05   0.01       -0.01      0.02
C12   1.73   -0.99  0.59   0.08       0.03       0.11
C13   1.67   -2.49  0.48   0.03       -0.03      0.09
C14   1.09   -1.80  1.69   1.96       -0.28      3.22
H15   -1.22  0.59   -1.75  0.00       0.00       0.00
H16   -1.02  0.93   -3.56  -0.01      0.00       -0.01
H17   1.34   0.45   -3.48  0.00       0.00       0.01
H18   -0.11  -0.72  -0.43  -0.01      0.00       0.00
H19   1.38   1.87   0.33   0.01       0.00       0.00
H20   -0.76  2.52   1.30   0.01       0.00       0.00
H21   2.69   -0.54  0.79   -0.01      -0.01      -0.02
H22   0.99   -2.90  -0.24  -0.01      -0.01      0.03
H23   2.60   -3.03  0.60   0.02       -0.01      -0.02
H24   1.73   -1.89  2.81   -2.08      0.32       -3.61
H25   0.02   -1.75  1.77   0.05       -0.02      0.18